## Geometry, calculated (isolated molecules, Å, at the energy minimum)

### FC(F)(F)O/C=C\C=N/C1CCC1, C8H10F3NO

Rotational constants (GHz): 2.742, 0.249, 0.242

23
C8H10F3NO
H -1.765 -4.099 0.576
C 0.131 2.395 -0.538
C -1.278 -1.953 0.048
H -0.948 -2.283 -0.936
F 1.106 4.962 -0.651
C -0.049 -1.536 0.891
F 0.208 4.319 -2.488
C -1.462 -3.149 1.007
H 2.011 0.492 -0.760
C 1.226 4.096 -1.657
H -0.850 0.885 0.453
H -2.091 -1.238 -0.064
H -2.134 -2.899 1.827
O 1.253 2.818 -1.222
H 0.295 -3.137 2.454
H -0.348 -0.857 1.696
H 0.675 -3.563 0.768
C 1.126 0.163 -0.225
H -0.655 3.127 -0.428
N 1.117 -1.047 0.188
C 0.060 1.151 -0.063
F 2.354 4.331 -2.291
C 0.019 -2.981 1.413

### FC(F)(F)O/C=C\C=N/OC(F)(F)F, C5H3F6NO2

Rotational constants (GHz): 2.362, 0.190, 0.187

17
C5H3F6NO2
H -1.260 -0.770 -0.348
F 2.463 -1.245 -3.121
F 1.548 0.559 -3.829
O -1.624 -0.117 1.889
O 1.639 0.193 -1.638
N -0.374 0.554 1.900
F 3.418 0.653 -2.764
C 0.398 -0.392 -1.528
C -2.228 0.068 3.096
H 1.169 0.907 0.720
H 0.041 -0.917 -2.401
F -2.475 1.346 3.346
C -0.294 -0.296 -0.392
C 2.259 0.038 -2.833
F -1.511 -0.413 4.100
C 0.206 0.417 0.766
F -3.376 -0.585 3.037

### FC(F)(F)O/C=C\C=N\OC(F)(F)F, C5H3F6NO2

Rotational constants (GHz): 2.095, 0.187, 0.183

17
C5H3F6NO2
C 1.719 -0.198 -3.135
O -2.144 0.572 1.588
F 2.830 0.534 -3.100
O 1.008 -0.090 -1.988
H -0.892 0.388 -0.373
C -2.678 0.600 2.842
C -0.324 0.050 0.486
N -0.826 0.067 1.663
H 1.559 -0.760 1.217
F -1.994 1.382 3.664
F -3.901 1.081 2.710
F 0.957 0.223 -4.119
F 2.084 -1.456 -3.374
F -2.746 -0.605 3.389
H 2.665 -0.857 -0.964
C 1.655 -0.498 -0.841
C 1.030 -0.435 0.335

### FC(F)(F)O/N=C/C=C\c1cccs1, C8H6F3NOS

Rotational constants (GHz): 1.715, 0.201, 0.190

20
C8H6F3NOS
C 0.628 -0.823 -1.368
H 0.443 -0.046 0.694
C 3.972 0.729 1.379
O 2.634 0.509 1.259
H -5.065 -0.570 0.477
C -3.261 0.689 0.452
F 4.424 1.602 0.489
C -1.814 -0.553 -0.886
H -0.902 -1.543 -2.580
C -1.979 0.595 -0.147
S -3.253 -1.502 -0.854
C -4.055 -0.383 0.155
F 4.680 -0.384 1.252
F 4.159 1.219 2.592
N 2.370 -0.009 -0.035
C 1.115 -0.243 -0.135
H -3.582 1.517 1.064
H -1.225 1.364 -0.077
C -0.672 -1.007 -1.668
H 1.384 -1.160 -2.063

### FC(F)(F)c1ccc(/C=C/C=N/C2CCC2)cc1, C14H14F3N

Rotational constants (GHz): 1.907, 0.098, 0.096

32
C14H14F3N
F -1.218 2.575 6.298
H 1.198 -0.930 3.428
C 0.333 -1.452 -4.900
C 0.360 -0.440 0.956
C -1.402 0.852 2.197
C -1.943 1.307 3.388
H -2.827 1.927 3.381
H 1.061 1.076 -4.749
H 0.229 -2.534 -4.919
H 2.163 -1.448 -6.110
F -1.804 0.589 6.875
H 1.200 -1.116 1.087
H 1.538 -1.315 -1.273
C -1.892 1.490 5.889
C -0.218 0.151 4.614
C -0.258 0.046 2.190
C 1.697 0.193 -4.732
F -3.176 1.846 5.787
H -1.878 1.124 1.266
H -0.820 0.562 -0.504
H 0.939 -0.364 -6.791
C 1.126 -0.832 -3.729
C -0.001 -0.115 -0.296
C -1.349 0.958 4.598
C 0.318 -0.301 3.416
N 0.357 -0.294 -2.639
H 2.736 0.491 -4.609
H -0.649 -0.986 -4.960
H 0.238 -0.124 5.554
H 1.910 -1.518 -3.385
C 1.333 -0.786 -5.871
C 0.699 -0.632 -1.458